**Conformers of NC[C@H]1CCCCC[C@H]1CN[C@@H]1CCc2cncnc21, calculated (isolated molecules, atoms numbered as in the SMILES, hydrogens last, machine-learned potential, ±0.4 kJ/mol)**

{"conformer": "1", "shape": "H21-N1-C2-C3 170°; N1-C2-C3-C4 51°; C8-C9-C10-N11 -175°; C9-C10-N11-C12 178°; C10-N11-C12-C13 -79°", "energy_above_the_lowest_kj_per_mol": 0.0}
{"conformer": "2", "shape": "H21-N1-C2-C3 175°; N1-C2-C3-C4 179°; C8-C9-C10-N11 -60°; C9-C10-N11-C12 -177°; C10-N11-C12-C13 -179°", "energy_above_the_lowest_kj_per_mol": 0.6}
{"conformer": "3", "shape": "H21-N1-C2-C3 -57°; N1-C2-C3-C4 169°; C8-C9-C10-N11 179°; C9-C10-N11-C12 74°; C10-N11-C12-C13 -163°", "energy_above_the_lowest_kj_per_mol": 2.6}
{"conformer": "4", "shape": "H21-N1-C2-C3 68°; N1-C2-C3-C4 70°; C8-C9-C10-N11 -67°; C9-C10-N11-C12 179°; C10-N11-C12-C13 -161°", "energy_above_the_lowest_kj_per_mol": 2.9}
{"conformer": "5", "shape": "H21-N1-C2-C3 75°; N1-C2-C3-C4 -177°; C8-C9-C10-N11 -162°; C9-C10-N11-C12 169°; C10-N11-C12-C13 179°", "energy_above_the_lowest_kj_per_mol": 4.0}